Computed geometry (gas phase, Å, at the energy minimum):

C=C/C=C(/CC)C(=O)SC, C8H12OS:

Rotational constants (GHz): 1.521, 0.760, 0.551

22
C=C/C=C(/CC)C(=O)SC C8H12OS
H 1.8287 -0.3427 1.5148
C 0.3925 -0.1322 -0.8632
C 0.7554 -0.4844 1.6580
H -3.5043 3.0583 -0.3871
H 0.6895 -2.4993 0.8534
C 2.1223 -0.7864 -2.8319
C -1.0369 1.0056 0.8016
C -1.8826 1.7265 -0.1317
C -2.8732 2.5181 0.3026
H -1.7021 1.6044 -1.1887
H 1.4172 -1.5610 -3.1170
C 0.4484 -1.9764 1.7780
H -3.0740 2.6350 1.3598
H 3.1340 -1.0807 -3.0983
H 1.8588 0.1440 -3.3251
O -0.3411 -0.0811 -1.8256
H 1.0299 -2.4269 2.5811
H 0.4984 0.0213 2.5891
H -0.6089 -2.1316 1.9898
S 2.1108 -0.5691 -1.0490
H -1.2530 1.1889 1.8506
C -0.0098 0.1697 0.5387

C=C/C=C(\CC)C(=O)SC, C8H12OS:

Rotational constants (GHz): 1.491, 0.743, 0.524

22
C=C/C=C(\CC)C(=O)SC C8H12OS
H 1.0693 0.1129 -2.5077
H 2.2602 3.3560 0.4248
H -3.9813 -2.2185 0.8556
H 2.7099 2.5266 1.9270
C -3.2422 -1.4540 1.0422
H 0.1562 -2.2990 -0.8548
H -1.8490 -2.2331 -0.3129
C 0.5302 -0.8255 -2.3893
H -1.3346 0.3314 1.3565
C 1.9282 3.0845 1.4216
C -1.0598 -0.4329 0.6371
C 0.1499 -0.3642 0.0463
H 1.7277 -1.5247 -0.7473
C -2.0628 -1.4536 0.4059
S 0.4251 2.1050 1.3265
H -3.4880 -0.6847 1.7623
H 0.9340 -1.5404 -3.1046
O 2.2202 0.7783 -0.0426
C 0.6742 -1.3479 -0.9603
H -0.5176 -0.6508 -2.6326
H 1.6745 3.9754 1.9902
C 1.0756 0.7591 0.3565

C/N=C(/Cc1ccc(Cl)cc1)C(=O)O, C10H10ClNO2:

Rotational constants (GHz): 1.312, 0.291, 0.280

24
C/N=C(/Cc1ccc(Cl)cc1)C(=O)O C10H10ClNO2
C -0.8343 -1.9430 -1.9428
H -1.5202 1.5144 2.4675
H 1.3055 -0.4388 1.7910
H -0.4712 -1.9785 1.9023
H -0.9482 -1.9384 -3.0165
C 0.1046 -1.1323 -1.3197
C 1.5196 3.3613 -0.3732
C 0.2529 -1.1391 0.0681
O -0.6416 1.1935 2.2244
C -0.3872 1.6795 0.9931
H 0.7294 3.7930 0.2390
C 0.9600 1.2138 0.4873
H 0.7309 -0.4835 -1.9187
H 2.2683 -0.4178 0.3059
Cl -2.8071 -3.7882 -1.9306
C 1.2769 -0.2413 0.7193
C -0.5686 -1.9696 0.8248
H -2.1451 -3.4403 0.8035
N 1.7833 1.9534 -0.1334
O -1.1551 2.3801 0.3905
C -1.5126 -2.7907 0.2168
H 1.2454 3.4806 -1.4207
H 2.4499 3.9011 -0.2136
C -1.6355 -2.7691 -1.1644

C/N=C(\Cc1ccc(Cl)cc1)C(=O)O, C10H10ClNO2:

Rotational constants (GHz): 1.190, 0.303, 0.268

24
C/N=C(\Cc1ccc(Cl)cc1)C(=O)O C10H10ClNO2
C -0.2258 0.7625 1.2013
C 0.4095 1.3818 -1.1599
C 0.6797 0.6468 -0.0045
C 1.7797 -0.2077 0.0078
H -0.2214 -2.5808 0.8160
H 0.0103 -1.6376 2.2944
C 1.2212 1.2658 -2.2808
H 0.2825 0.3794 2.0843
N -1.7517 -1.2289 1.1615
H -0.4804 1.8061 1.3736
O -2.5905 1.9696 0.1430
C -0.7335 -2.1276 1.6656
H -3.5207 -0.8342 0.4609
H -1.2158 -2.9203 2.2303
H 1.0166 1.8371 -3.1739
H 3.4599 -0.9881 -1.0943
Cl 3.3294 0.2588 -3.6364
C 2.3120 0.4067 -2.2439
C -1.5074 0.0058 0.9738
H 2.0092 -0.7776 0.8987
H -0.4415 2.0496 -1.1777
C -2.6660 0.7950 0.3904
C 2.6025 -0.3318 -1.1064
O -3.7578 0.0696 0.1761

C=C/C=C/C=C/C1CC1, C9H12:

Rotational constants (GHz): 7.250, 0.499, 0.484

21
C=C/C=C/C=C/C1CC1 C9H12
C 0.0487 -1.1496 2.4945
H -0.6101 1.5030 -5.4375
C 0.0088 -0.0878 3.5701
C -0.5723 -0.8771 1.1812
H 1.7568 0.2486 2.2511
C 0.0420 -0.3234 0.1243
H 2.0176 -1.0398 3.5065
H -0.0885 -2.1602 2.8575
H 1.0933 -0.0649 0.1890
H -1.6210 -1.1440 1.0853
H 0.9637 1.6137 -4.4743
C -0.6231 -0.0507 -1.1317
C 1.3122 -0.4672 2.9247
H -1.7261 0.4866 -3.5222
H -0.4200 0.8641 3.2954
C -0.0781 1.3242 -4.5154
C -0.6805 0.7669 -3.4562
H 1.0350 0.7724 -2.1276
H -0.1707 -0.4019 4.5868
C -0.0144 0.5035 -2.1978
H -1.6733 -0.3165 -1.2038

C=C/C=C\C=C\C1CC1, C9H12:

Rotational constants (GHz): 4.305, 0.613, 0.557

21
C=C/C=C\C=C\C1CC1 C9H12
H -0.4515 -0.3960 2.3617
C -0.4116 -0.3250 -2.5157
H -2.0166 -0.8721 -1.1411
H 1.4010 0.6059 -2.0557
C 1.2143 0.9628 0.5579
H 2.1822 0.3338 3.8202
H -0.1401 -0.3655 -3.5642
H -0.6305 0.0297 0.2242
C -2.5342 -1.4056 -3.0943
C 0.1720 0.3320 2.8570
C 0.2884 0.3860 -0.2242
C 1.6448 0.0418 2.9311
H -3.4949 -1.8143 -2.8199
H 2.1229 1.3332 0.0915
C -1.7076 -0.8822 -2.1785
H 1.9943 -0.8604 2.4522
H -0.2893 0.8249 3.6986
H -2.2599 -1.4315 -4.1407
H 1.3245 2.1385 2.3716
C 1.1255 1.1333 2.0228
C 0.4665 0.2307 -1.6542